Isomers (computed, isolated molecules, 298.15 K)

C11H14BrClN2O3 (±0.3 kcal/mol)

isomer: ΔH relative to the lowest isomer listed (kcal/mol)
CO[C@@H]1C[C@H](COc2nc(Cl)c(Br)n2C(C)=O)C1: 0.0
CO[C@@H]1C[C@@H](COc2nc(Cl)c(Br)n2C(C)=O)C1: 2.1

C9H12F2O2 (±0.2 kcal/mol)

CC(=O)O[C@H]1C=CCC[C@H]1C(F)F: 0.0
CC(=O)O[C@H]1C=CCC[C@@H]1C(F)F: 0.2

C5H4F3N3O2S (±0.2 kcal/mol)

Cc1nnsc1/C(=N\O)OC(F)(F)F: 0.0
Cc1nnsc1/C(=N/O)OC(F)(F)F: 1.4

C11H13P (±0.5 kcal/mol)

CC#Cc1ccc(P(C)C)cc1: 0.0
C#C[C@H](c1ccccc1)P(C)C: 4.4
CC#CC[P@H]c1ccc(C)cc1: 6.9
C#CCc1ccc(P(C)C)cc1: 7.1
C#CC[P@H]CCc1ccccc1: 11.2